# Conformers (calculated, isolated molecules, atoms numbered as in the SMILES, hydrogens last, machine-learned potential, ±0.1 kcal/mol)

## CC(=O)Oc1nc(CN)c[nH]1

conformer: shape | relative energy (kcal/mol)
1: C1-C2-O4-C5 -179°; C2-O4-C5-N6 179°; N6-C7-C8-N9 -57°; C7-C8-N9-H17 -58°; hydrogen bond N11-H···O3 2.04 Å | 0.00
2: C1-C2-O4-C5 179°; C2-O4-C5-N6 178°; N6-C7-C8-N9 -166°; C7-C8-N9-H17 70°; hydrogen bond N11-H···O3 2.04 Å | 0.60
3: C1-C2-O4-C5 -180°; C2-O4-C5-N6 -179°; N6-C7-C8-N9 -166°; C7-C8-N9-H17 -172°; hydrogen bond N11-H···O3 2.04 Å | 0.61
4: C1-C2-O4-C5 -180°; C2-O4-C5-N6 -179°; N6-C7-C8-N9 60°; C7-C8-N9-H17 -169°; hydrogen bond N11-H···O3 2.04 Å | 0.80

## CC(=O)Oc1nc(CO)c[nH]1

1: C1-C2-O4-C5 179°; C2-O4-C5-N6 -180°; N6-C7-C8-O9 -55°; C7-C8-O9-H17 45°; hydrogen bond N11-H···O3 2.03 Å | 0.00
2: C1-C2-O4-C5 179°; C2-O4-C5-N6 -179°; N6-C7-C8-O9 179°; C7-C8-O9-H17 179°; hydrogen bond N11-H···O3 2.05 Å | 1.53
3: C1-C2-O4-C5 172°; C2-O4-C5-N6 -100°; N6-C7-C8-O9 -58°; C7-C8-O9-H17 48° | 2.56
4: C1-C2-O4-C5 -173°; C2-O4-C5-N6 98°; N6-C7-C8-O9 -57°; C7-C8-O9-H17 46° | 2.69

## CC(=O)Oc1nc(Cl)c[nH]1

1: C1-C2-O4-C5 -179°; C2-O4-C5-N6 179°; hydrogen bond N10-H···O3 2.03 Å | 0.00
2: C1-C2-O4-C5 -10°; C2-O4-C5-N6 -50° | 4.60

## CC(=O)Oc1nc(F)c[nH]1

1: C1-C2-O4-C5 -180°; C2-O4-C5-N6 -180°; hydrogen bond N10-H···O3 2.03 Å | 0.00
2: C1-C2-O4-C5 0°; C2-O4-C5-N6 0° | 5.56

## CC(=O)Oc1nc(O)c[nH]1

1: C1-C2-O4-C5 180°; C2-O4-C5-N6 -179°; N6-C7-O8-H14 -1°; hydrogen bond N10-H···O3 2.04 Å | 0.00
2: C1-C2-O4-C5 -172°; C2-O4-C5-N6 97°; N6-C7-O8-H14 -2° | 2.63
3: C1-C2-O4-C5 180°; C2-O4-C5-N6 -179°; N6-C7-O8-H14 -178°; hydrogen bond N10-H···O3 2.04 Å | 3.27
4: C1-C2-O4-C5 -178°; C2-O4-C5-N6 -179°; N6-C7-O8-H14 179°; hydrogen bond N10-H···O3 2.03 Å | 3.32
5: C1-C2-O4-C5 0°; C2-O4-C5-N6 0°; N6-C7-O8-H14 0° | 5.91

## CC(=O)c1c[nH]c(Br)n1

1: C1-C2-C4-C5 -180° | 0.00
2: C1-C2-C4-C5 0° | 4.14